Conformers (computed, gas phase, atoms numbered as in the SMILES, hydrogens last, machine-learned potential, ±0.4 kJ/mol)

COC(=O)N1CN[C@H]2C[C@H]3CCCC[C@H]3[C@@H]2C1:

{"conformer": "1", "shape": "C1-O2-C3-O4 -2°; O2-C3-N5-C6 18°; C9 on C10 equatorial; C16 on C15 axial", "energy_above_the_lowest_kj_per_mol": 0.0}
{"conformer": "2", "shape": "C1-O2-C3-O4 2°; O2-C3-N5-C6 -167°; C9 on C10 equatorial; C16 on C15 axial", "energy_above_the_lowest_kj_per_mol": 0.2}
{"conformer": "3", "shape": "C1-O2-C3-O4 -1°; O2-C3-N5-C6 19°", "energy_above_the_lowest_kj_per_mol": 6.5}
{"conformer": "4", "shape": "C1-O2-C3-O4 2°; O2-C3-N5-C6 -167°", "energy_above_the_lowest_kj_per_mol": 6.6}

COC(=O)N1CN[C@H]2C[C@H]3CCCC[C@@H]3[C@@H]2C1:

{"conformer": "1", "shape": "C1-O2-C3-O4 -2°; O2-C3-N5-C6 16°; C9 on C10 equatorial; C16 on C15 equatorial", "energy_above_the_lowest_kj_per_mol": 0.0}
{"conformer": "2", "shape": "C1-O2-C3-O4 2°; O2-C3-N5-C6 -168°; C9 on C10 equatorial; C16 on C15 equatorial", "energy_above_the_lowest_kj_per_mol": 0.2}

COC(=O)N1CN[C@H]2C[C@@H]3CCCC[C@H]3[C@H]2C1:

{"conformer": "1", "shape": "C1-O2-C3-O4 0°; O2-C3-N5-C6 -2°; C9 on C10 equatorial; C16 on C15 equatorial", "energy_above_the_lowest_kj_per_mol": 0.0}
{"conformer": "2", "shape": "C1-O2-C3-O4 1°; O2-C3-N5-C6 -175°; C9 on C10 equatorial; C16 on C15 equatorial", "energy_above_the_lowest_kj_per_mol": 1.9}
{"conformer": "3", "shape": "C1-O2-C3-O4 0°; O2-C3-N5-C6 -6°; C9 on C10 equatorial; C16 on C15 equatorial", "energy_above_the_lowest_kj_per_mol": 3.1}
{"conformer": "4", "shape": "C1-O2-C3-O4 1°; O2-C3-N5-C6 1°", "energy_above_the_lowest_kj_per_mol": 26.4}

CC#CCCSC:

{"conformer": "1", "shape": "C3-C4-C5-S6 179°; C4-C5-S6-C7 72°", "energy_above_the_lowest_kj_per_mol": 0.0}
{"conformer": "2", "shape": "C3-C4-C5-S6 180°; C4-C5-S6-C7 180°", "energy_above_the_lowest_kj_per_mol": 1.8}
{"conformer": "3", "shape": "C3-C4-C5-S6 69°; C4-C5-S6-C7 -85°", "energy_above_the_lowest_kj_per_mol": 2.9}
{"conformer": "4", "shape": "C3-C4-C5-S6 62°; C4-C5-S6-C7 66°", "energy_above_the_lowest_kj_per_mol": 3.5}
{"conformer": "5", "shape": "C3-C4-C5-S6 64°; C4-C5-S6-C7 175°", "energy_above_the_lowest_kj_per_mol": 5.1}

17
CC#CCCSC conformer 1, 0.0 kJ/mol
C 2.829 2.496 0.459
C 1.941 1.368 0.196
C 1.222 0.421 -0.014
C 0.320 -0.697 -0.288
C -1.001 -0.217 -0.887
S -2.155 -1.549 -1.263
C -2.654 -2.008 0.405
H 3.861 2.160 0.546
H 2.778 3.226 -0.347
H 2.556 2.996 1.387
H 0.132 -1.245 0.636
H 0.791 -1.397 -0.980
H -1.484 0.500 -0.223
H -0.815 0.287 -1.835
H -3.424 -2.768 0.305
H -3.071 -1.149 0.928
H -1.826 -2.424 0.975

17
CC#CCCSC conformer 2, 1.8 kJ/mol
C 1.859 -3.237 -1.083
C 0.974 -2.301 -0.396
C 0.241 -1.537 0.182
C -0.639 -0.581 0.853
C -0.475 0.824 0.278
S -1.584 1.957 1.140
C -1.156 3.467 0.260
H 1.495 -4.257 -0.978
H 1.917 -3.006 -2.145
H 2.865 -3.192 -0.671
H -0.421 -0.565 1.922
H -1.677 -0.899 0.745
H 0.555 1.159 0.401
H -0.713 0.820 -0.785
H -1.750 4.271 0.687
H -1.391 3.376 -0.798
H -0.101 3.700 0.386

17
CC#CCCSC conformer 3, 2.9 kJ/mol
C 2.752 -1.005 0.309
C 1.399 -0.957 -0.237
C 0.280 -0.896 -0.683
C -1.084 -0.838 -1.207
C -2.041 -0.011 -0.348
S -1.735 1.768 -0.327
C -0.494 1.904 0.974
H 3.485 -1.139 -0.484
H 2.988 -0.081 0.835
H 2.857 -1.830 1.011
H -1.476 -1.855 -1.280
H -1.068 -0.427 -2.217
H -3.051 -0.119 -0.742
H -2.047 -0.375 0.680
H -0.367 2.967 1.165
H 0.452 1.471 0.667
H -0.849 1.423 1.883

17
CC#CCCSC conformer 4, 3.5 kJ/mol
C 1.443 1.121 -2.933
C 1.084 0.966 -1.527
C 0.785 0.825 -0.367
C 0.389 0.655 1.028
C -1.123 0.513 1.213
S -1.865 -0.916 0.404
C -1.093 -2.236 1.353
H 2.447 0.746 -3.118
H 0.752 0.568 -3.567
H 1.412 2.168 -3.229
H 0.725 1.516 1.610
H 0.895 -0.216 1.449
H -1.631 1.378 0.788
H -1.359 0.473 2.277
H -0.030 -2.319 1.138
H -1.247 -2.081 2.420
H -1.581 -3.162 1.060

C=C[C@H](S)O/C=C/c1ccco1:

{"conformer": "1", "shape": "C1-C2-C3-S4 121°; C2-C3-S4-H17 -43°; C2-C3-O5-C6 -163°; C3-O5-C6-C7 -2°; C6-C7-C8-C9 179°", "energy_above_the_lowest_kj_per_mol": 0.0}
{"conformer": "2", "shape": "C1-C2-C3-S4 121°; C2-C3-S4-H17 -52°; C2-C3-O5-C6 -168°; C3-O5-C6-C7 173°; C6-C7-C8-C9 179°", "energy_above_the_lowest_kj_per_mol": 1.1}
{"conformer": "3", "shape": "C1-C2-C3-S4 -18°; C2-C3-S4-H17 -50°; C2-C3-O5-C6 -159°; C3-O5-C6-C7 -1°; C6-C7-C8-C9 179°", "energy_above_the_lowest_kj_per_mol": 5.2}
{"conformer": "4", "shape": "C1-C2-C3-S4 133°; C2-C3-S4-H17 169°; C2-C3-O5-C6 68°; C3-O5-C6-C7 -176°; C6-C7-C8-C9 180°", "energy_above_the_lowest_kj_per_mol": 5.7}
{"conformer": "5", "shape": "C1-C2-C3-S4 -108°; C2-C3-S4-H17 -178°; C2-C3-O5-C6 -165°; C3-O5-C6-C7 -156°; C6-C7-C8-C9 -179°", "energy_above_the_lowest_kj_per_mol": 6.9}

C=C[C@H](S)O/C=C\c1ccco1:

{"conformer": "1", "shape": "C1-C2-C3-S4 126°; C2-C3-S4-H17 -53°; C2-C3-O5-C6 -165°; C3-O5-C6-C7 -167°; C6-C7-C8-C9 1°", "energy_above_the_lowest_kj_per_mol": 0.0}
{"conformer": "2", "shape": "C1-C2-C3-S4 -15°; C2-C3-S4-H17 -57°; C2-C3-O5-C6 -164°; C3-O5-C6-C7 -178°; C6-C7-C8-C9 0°", "energy_above_the_lowest_kj_per_mol": 3.8}
{"conformer": "3", "shape": "C1-C2-C3-S4 -112°; C2-C3-S4-H17 -55°; C2-C3-O5-C6 -169°; C3-O5-C6-C7 -177°; C6-C7-C8-C9 -2°", "energy_above_the_lowest_kj_per_mol": 3.9}
{"conformer": "4", "shape": "C1-C2-C3-S4 -115°; C2-C3-S4-H17 179°; C2-C3-O5-C6 -71°; C3-O5-C6-C7 -174°; C6-C7-C8-C9 -2°", "energy_above_the_lowest_kj_per_mol": 7.8}
{"conformer": "5", "shape": "C1-C2-C3-S4 -117°; C2-C3-S4-H17 180°; C2-C3-O5-C6 61°; C3-O5-C6-C7 -164°; C6-C7-C8-C9 -1°", "energy_above_the_lowest_kj_per_mol": 8.1}